Reaction energies, computed (gas phase, 298.15 K, ±3 kJ/mol)

reaction	reaction enthalpy (kJ/mol)
N#CC1CC(c2ccccc2)CCC1=O + chlorine (ClCl) ⇌ N#CC1CC(c2ccccc2)C(Cl)CC1=O + hydrogen chloride (Cl)	-123.5
N#CC1CC(c2ccccc2)CCC1=O + nitric acid (O[N+](=O)[O-]) ⇌ N#CC1CC(c2ccc([N+](=O)[O-])cc2)CCC1=O + water (O)	-124.6
N#CC1CC(c2ccccc2)CCC1=O + methane (C) ⇌ hydrogen cyanide (C#N) + CC1CC(c2ccccc2)CCC1=O	22.3
N#CC1CC(c2ccccc2)CCC1=O + methylamine (CN) ⇌ CN=C1CCC(c2ccccc2)CC1C#N + water (O)	-13.7
N#Cc1cnc(Cl)nc1 + chlorine (ClCl) ⇌ N#Cc1cnc(Cl)nc1Cl + hydrogen chloride (Cl)	-119.0
N#Cc1cnc(Cl)nc1 + methane (C) ⇌ hydrogen cyanide (C#N) + Cc1cnc(Cl)nc1	19.3
N#Cc1cnc(Cl)nc1 + nitric acid (O[N+](=O)[O-]) ⇌ N#Cc1cnc(Cl)nc1[N+](=O)[O-] + water (O)	-81.1
N#Cc1cnc(Cl)nc1 + water (O) ⇌ NC(=O)c1cnc(Cl)nc1	-81.7
Fc1ccc(CBS)cc1 + nitric acid (O[N+](=O)[O-]) ⇌ O=[N+]([O-])c1cc(F)ccc1CBS + water (O)	-122.9
Fc1ccc(CBS)cc1 + chlorine (ClCl) ⇌ Fc1ccc(CBS)c(Cl)c1 + hydrogen chloride (Cl)	-131.0
Fc1ccc(CBS)cc1 + methane (C) ⇌ CBS + Cc1ccc(F)cc1	3.8
Fc1ccc(CBS)cc1 + chlorine (ClCl) ⇌ Fc1ccc(CBS)cc1Cl + hydrogen chloride (Cl)	-120.0
COCNC(CN)C(=O)O + chlorine (ClCl) ⇌ COC(Cl)NC(CN)C(=O)O + hydrogen chloride (Cl)	-146.1
COCNC(CN)C(=O)O + methane (C) ⇌ methylamine (CN) + COCNC(C)C(=O)O	25.0
COCNC(CN)C(=O)O + methanol (CO) ⇌ COCNC(CN)C(=O)OC + water (O)	-20.1
COCNC(CN)C(=O)O + methane (C) ⇌ acetic acid (CC(=O)O) + COCNCCN	16.1